Effects of one substituent, calculated (gas phase, 298.15 K, ±0.6 kcal/mol)

**Bond dissociation enthalpy**

substituent: molecule | product | bond dissociation enthalpy (kcal/mol)
dimethylamino: CN(C)C(O)C(=O)OCO | CN(C)[CH]O + O=[C]OCO | 87.8
methoxy: COC(O)C(=O)OCO | CO[CH]O + O=[C]OCO | 89.5
aminomethyl: NCC(O)C(=O)OCO | NC[CH]O + O=[C]OCO | 89.6
methylthio: CSC(O)C(=O)OCO | CS[CH]O + O=[C]OCO | 86.2
ethynyl: C#CC(O)C(=O)OCO | C#C[CH]O + O=[C]OCO | 76.2
nitro: O=C(OCO)C(O)[N+](=O)[O-] | O=[C]OCO + O=[N+]([O-])[CH]O | 76.4
methylsulfonyl: CS(=O)(=O)C(O)C(=O)OCO | CS(=O)(=O)[CH]O + O=[C]OCO | 84.6
amino: NC(O)C(=O)OCO | N[CH]O + O=[C]OCO | 88.7

**Hydration of the carbonyl group with O**

H: CC(=O)c1cccc(C(C)C)c1 | CC(C)c1cccc(C(C)(O)O)c1 | -2.8
acetoxy: CC(=O)OCC(=O)c1cccc(C(C)C)c1 | CC(=O)OCC(O)(O)c1cccc(C(C)C)c1 | -5.6
methoxycarbonyl: COC(=O)CC(=O)c1cccc(C(C)C)c1 | COC(=O)CC(O)(O)c1cccc(C(C)C)c1 | -6.8
vinyl: C=CCC(=O)c1cccc(C(C)C)c1 | C=CCC(O)(O)c1cccc(C(C)C)c1 | -5.2
ethynyl: C#CCC(=O)c1cccc(C(C)C)c1 | C#CCC(O)(O)c1cccc(C(C)C)c1 | -5.1
nitro: CC(C)c1cccc(C(=O)C[N+](=O)[O-])c1 | CC(C)c1cccc(C(O)(O)C[N+](=O)[O-])c1 | -8.0
phenyl: CC(C)c1cccc(C(=O)Cc2ccccc2)c1 | CC(C)c1cccc(C(O)(O)Cc2ccccc2)c1 | -4.4
chloro: CC(C)c1cccc(C(=O)CCl)c1 | CC(C)c1cccc(C(O)(O)CCl)c1 | -6.8

**Hydrolysis of the C(=O)-N bond with O**

substituent: molecule | product | reaction enthalpy (kcal/mol)
fluoro: C=CCNC(=O)OCF | C=CCN + O=C(O)OCF | 9.6
H: C=CCNC(=O)OC | C=CCN + COC(=O)O | 8.2
acetyl: C=CCNC(=O)OCC(C)=O | C=CCN + CC(=O)COC(=O)O | 9.9
aminomethyl: C=CCNC(=O)OCCN | C=CCN + NCCOC(=O)O | 8.0
amino: C=CCNC(=O)OCN | C=CCN + NCOC(=O)O | 7.8
hydroxymethyl: C=CCNC(=O)OCCO | C=CCN + O=C(O)OCCO | 9.3
ethynyl: C#CCOC(=O)NCC=C | C#CCOC(=O)O + C=CCN | 8.9
isopropyl: C=CCNC(=O)OCC(C)C | C=CCN + CC(C)COC(=O)O | 8.1